Bond dissociation enthalpy by substituent (computed, gas phase, 298.15 K, machine-learned potential, ±0.5 kcal/mol):

| substituent | molecule | product | bond dissociation enthalpy (kcal/mol) |
| --- | --- | --- | --- |
| isopropyl | CC(C)c1cccnc1C(N)=O | CC(C)c1cc[c]nc1C(N)=O + [H] | 107.9 |
| acetoxy | CC(=O)Oc1cccnc1C(N)=O | CC(=O)Oc1cc[c]nc1C(N)=O + [H] | 108.7 |
| formyl | NC(=O)c1ncccc1C=O | NC(=O)c1n[c]ccc1C=O + [H] | 108.3 |
| hydroxy | NC(=O)c1ncccc1O | NC(=O)c1n[c]ccc1O + [H] | 109.0 |
| carboxy | NC(=O)c1ncccc1C(=O)O | NC(=O)c1n[c]ccc1C(=O)O + [H] | 108.4 |
| H | 2-carbamoylpyridine (NC(=O)c1ccccn1) | NC(=O)c1ccc[c]n1 + [H] | 108.2 |
| tert-butyl | CC(C)(C)c1cccnc1C(N)=O | CC(C)(C)c1cc[c]nc1C(N)=O + [H] | 107.9 |
| allyl | C=CCc1cccnc1C(N)=O | C=CCc1cc[c]nc1C(N)=O + [H] | 108.0 |

| substituent | molecule | product | bond dissociation enthalpy (kcal/mol) |
| --- | --- | --- | --- |
| benzyl | O=P(O)(O)OCCCCCc1ccccc1 | O=P(O)(O)O[CH]CCCCc1ccccc1 + [H] | 98.4 |
| trifluoromethyl | O=P(O)(O)OCCCCC(F)(F)F | O=P(O)(O)O[CH]CCCC(F)(F)F + [H] | 99.4 |
| amino | NCCCCOP(=O)(O)O | NCCC[CH]OP(=O)(O)O + [H] | 98.4 |
| bromo | O=P(O)(O)OCCCCBr | O=P(O)(O)O[CH]CCCBr + [H] | 98.5 |
| cyano | N#CCCCCOP(=O)(O)O | N#CCCC[CH]OP(=O)(O)O + [H] | 97.3 |
| H | CCCCOP(=O)(O)O | CCC[CH]OP(=O)(O)O + [H] | 98.6 |
| vinyl | C=CCCCCOP(=O)(O)O | C=CCCC[CH]OP(=O)(O)O + [H] | 98.3 |
| carbamoyl | NC(=O)CCCCOP(=O)(O)O | NC(=O)CCC[CH]OP(=O)(O)O + [H] | 97.5 |

| substituent | molecule | product | bond dissociation enthalpy (kcal/mol) |
| --- | --- | --- | --- |
| bromo | NC(Br)C(=O)OCC(=O)O | [NH]C(Br)C(=O)OCC(=O)O + [H] | 104.6 |
| hydroxymethyl | NC(CO)C(=O)OCC(=O)O | [NH]C(CO)C(=O)OCC(=O)O + [H] | 101.3 |
| carbamoyl | NC(=O)C(N)C(=O)OCC(=O)O | [NH]C(C(N)=O)C(=O)OCC(=O)O + [H] | 102.9 |
| mercapto | NC(S)C(=O)OCC(=O)O | [NH]C(S)C(=O)OCC(=O)O + [H] | 101.4 |
| methoxycarbonyl | COC(=O)C(N)C(=O)OCC(=O)O | COC(=O)C([NH])C(=O)OCC(=O)O + [H] | 103.2 |
| amino | NC(N)C(=O)OCC(=O)O | [NH]C(N)C(=O)OCC(=O)O + [H] | 102.4 |
| isopropyl | CC(C)C(N)C(=O)OCC(=O)O | CC(C)C([NH])C(=O)OCC(=O)O + [H] | 101.5 |
| benzyl | NC(Cc1ccccc1)C(=O)OCC(=O)O | [NH]C(Cc1ccccc1)C(=O)OCC(=O)O + [H] | 101.1 |